Calculated reaction enthalpies from bond strengths (isolated molecules, 298.15 K, bond dissociation enthalpies in kcal/mol, machine-learned potential, ±0.6 kcal/mol)

O=C(C1CCOCC1)C1CCCSC1O + Cl -> O=C(C1CCOCC1)C1CCC(Cl)SC1O + [H][H]: ΔH 16.0 kcal/mol
  broken: C-H in O=C(C1CCOCC1)C1CCCSC1O 94.6, Cl-H in Cl 103.0
  formed: C-Cl in O=C(C1CCOCC1)C1CCC(Cl)SC1O 77.5, H-H in [H][H] 104.1

NC(=O)c1c[nH]c2cc(C=O)ccc12 + Cl -> O=Cc1ccc2c(Cl)c[nH]c2c1 + NC=O: ΔH 16.5 kcal/mol
  broken: C-C in NC(=O)c1c[nH]c2cc(C=O)ccc12 109.1, Cl-H in Cl 103.0
  formed: C-Cl in O=Cc1ccc2c(Cl)c[nH]c2c1 101.8, C-H in NC=O 93.8

O=C(C=CCO)CO + Cl -> O=C(C=CCCl)CO + O: ΔH -5.0 kcal/mol
  broken: C-O in O=C(C=CCO)CO 76.5, Cl-H in Cl 103.0
  formed: C-Cl in O=C(C=CCCl)CO 65.9, O-H in O 118.6